Distorted molecules, calculated positions (Å), relaxed positions (Å), forces (kcal/mol/Å, ±0.2) and work on the way back, half of force times distance (kcal/mol). Atoms in the order of the SMILES, hydrogens last

# C=CCC(=O)C(=O)CBr

atom	x (Å)	y (Å)	z (Å)	x0 (Å)	y0 (Å)	z0 (Å)	Fx (kcal/mol/Å)	Fy (kcal/mol/Å)	Fz (kcal/mol/Å)	work (kcal/mol)
C1	0.292	-1.294	-2.461	0.343	-1.292	-2.444	45.6	-27.6	-11.6	1.0
C2	-0.196	-1.022	-1.253	-0.241	-1.107	-1.262	6.3	-87.5	-6.8	3.6
C3	-1.075	0.058	-1.003	-1.070	0.103	-0.935	-14.5	53.9	84.0	4.0
C4	-0.404	0.967	0.110	-0.403	0.941	0.124	-55.4	-124.5	35.5	1.8
O5	-0.099	2.056	-0.029	-0.034	2.081	-0.031	44.5	145.2	-32.6	3.3
C6	-0.308	0.399	1.593	-0.245	0.296	1.510	-8.6	-57.9	-68.9	5.6
O7	-0.926	-0.601	1.845	-0.959	-0.622	1.839	-26.1	-12.7	12.6	0.5
C8	0.729	0.878	2.439	0.798	0.893	2.411	57.7	56.8	8.3	2.3
Br9	2.528	0.251	1.754	2.510	0.274	1.731	-27.3	6.8	6.2	0.3
H10	1.007	-2.167	-2.611	0.932	-2.175	-2.643	-28.2	26.4	5.5	0.9
H11	0.186	-0.652	-3.331	0.242	-0.568	-3.241	-4.0	1.9	5.5	0.2
H12	-0.121	-1.843	-0.482	-0.125	-1.844	-0.477	5.6	29.0	-14.5	-0.1
H13	-1.213	0.717	-1.808	-1.213	0.731	-1.812	-5.4	16.5	-28.1	0.2
H14	-2.038	-0.167	-0.507	-2.041	-0.212	-0.548	7.3	-10.1	-12.6	0.5
H15	0.770	1.964	2.362	0.817	1.975	2.352	7.9	-0.6	-0.2	0.2
H16	0.695	0.610	3.461	0.689	0.523	3.423	-5.6	-15.5	17.6	0.4

Sum of the work: 24.7 kcal/mol. Energy above the relaxed shape: 24.6 kcal/mol

# CC(=O)[C@@H]1C[C@@H]1/C=C/Cc1ccccc1

atom	x (Å)	y (Å)	z (Å)	x0 (Å)	y0 (Å)	z0 (Å)	Fx (kcal/mol/Å)	Fy (kcal/mol/Å)	Fz (kcal/mol/Å)	work (kcal/mol)
C1	-2.177	1.356	4.322	-2.172	1.367	4.323	-8.0	-6.0	7.2	0.0
C2	-2.266	1.456	2.841	-2.280	1.446	2.824	-6.8	4.8	-19.1	0.2
O3	-3.045	0.777	2.202	-3.056	0.752	2.200	-1.3	-2.9	-1.2	0.0
C4	-1.370	2.445	2.148	-1.368	2.411	2.156	11.2	-3.8	16.5	0.1
C5	-1.664	2.796	0.713	-1.643	2.799	0.731	39.3	22.8	22.4	0.6
C6	-0.475	1.918	0.987	-0.476	1.909	1.008	-0.5	12.7	13.0	0.1
C7	-0.450	0.516	0.616	-0.485	0.494	0.597	-55.7	-23.1	-5.7	1.3
C8	0.597	-0.192	0.245	0.623	-0.174	0.269	52.9	11.0	6.3	0.9
C9	0.641	-1.622	-0.183	0.638	-1.605	-0.179	0.6	4.1	0.9	0.0
C10	1.211	-1.762	-1.570	1.211	-1.768	-1.566	26.3	-17.7	-2.9	0.0
C11	0.639	-1.126	-2.664	0.616	-1.122	-2.652	-10.6	0.1	38.4	0.4
C12	1.165	-1.272	-3.922	1.131	-1.266	-3.934	-18.7	18.7	-49.2	0.7
C13	2.279	-2.030	-4.187	2.256	-2.058	-4.150	-3.4	-20.9	81.2	1.8
C14	2.857	-2.711	-3.042	2.857	-2.703	-3.078	21.4	6.6	-76.8	1.4
C15	2.373	-2.572	-1.794	2.336	-2.556	-1.794	-42.7	22.4	29.1	1.0
H16	-2.868	0.595	4.736	-2.849	0.608	4.705	11.8	11.8	-9.0	0.3
H17	-2.386	2.332	4.742	-2.415	2.336	4.761	-3.2	4.6	4.9	0.1
H18	-1.150	1.141	4.566	-1.145	1.132	4.608	9.5	-5.6	7.4	0.2
H19	-0.867	3.171	2.822	-0.906	3.144	2.803	-11.1	-11.1	-16.8	0.5
H20	-1.471	3.833	0.449	-1.454	3.823	0.447	-3.0	-7.6	-3.1	0.0
H21	-2.510	2.329	0.324	-2.513	2.330	0.295	-27.7	-14.2	-14.7	0.2
H22	0.506	2.359	0.987	0.500	2.379	0.989	2.0	8.9	-2.1	0.1
H23	-1.442	0.012	0.593	-1.447	-0.002	0.563	15.8	8.4	0.8	-0.1
H24	1.600	0.304	0.292	1.584	0.334	0.300	-18.6	-8.5	-4.2	0.0
H25	-0.354	-2.030	-0.161	-0.381	-1.997	-0.150	-13.5	-4.3	-0.2	0.1
H26	1.220	-2.209	0.537	1.231	-2.204	0.516	2.3	2.2	-4.4	0.1
H27	-0.249	-0.525	-2.472	-0.252	-0.497	-2.484	4.4	-1.2	-6.6	0.0
H28	0.615	-0.779	-4.753	0.658	-0.761	-4.764	14.0	-8.1	13.1	0.2
H29	2.630	-2.177	-5.155	2.658	-2.171	-5.148	15.5	-4.3	-31.4	0.1
H30	3.734	-3.329	-3.233	3.731	-3.319	-3.235	-4.9	2.0	3.8	0.0
H31	2.816	-3.088	-0.959	2.806	-3.063	-0.962	2.8	-1.6	2.6	0.0

Sum of the work: 10.3 kcal/mol. Energy above the relaxed shape: 10.4 kcal/mol

# N#Cc1ccnc(-c2ccccc2)n1

atom	x (Å)	y (Å)	z (Å)	x0 (Å)	y0 (Å)	z0 (Å)	Fx (kcal/mol/Å)	Fy (kcal/mol/Å)	Fz (kcal/mol/Å)	work (kcal/mol)
N1	-0.042	3.137	4.127	-0.171	3.039	4.050	-35.1	-199.6	-157.6	18.1
C2	-0.231	2.097	3.308	-0.313	2.103	3.387	40.5	254.8	194.6	6.8
C3	-0.484	0.970	2.586	-0.516	0.907	2.601	-39.2	-123.3	-5.3	4.5
C4	-1.069	-0.264	3.180	-1.137	-0.197	3.167	42.0	133.2	46.3	2.7
C5	-1.279	-1.207	2.309	-1.285	-1.293	2.327	-87.6	-117.3	49.2	5.7
N6	-0.922	-1.150	1.095	-0.867	-1.294	1.067	3.2	-82.6	-73.3	7.1
C7	-0.239	-0.176	0.604	-0.279	-0.173	0.620	-29.0	4.1	-8.4	0.5
C8	0.201	-0.310	-0.846	0.195	-0.161	-0.780	16.9	141.7	163.6	15.9
C9	0.821	0.935	-1.250	0.816	0.976	-1.301	-34.8	1.3	111.4	-2.7
C10	1.208	0.926	-2.444	1.264	0.985	-2.614	102.9	134.5	-209.8	24.7
C11	1.029	-0.087	-3.377	1.095	-0.139	-3.417	31.7	2.3	-50.8	2.0
C12	0.420	-1.140	-2.963	0.476	-1.273	-2.903	-61.1	-181.5	113.1	13.8
C13	0.051	-1.432	-1.427	0.025	-1.286	-1.589	90.6	102.4	-216.6	23.8
N14	-0.188	0.929	1.318	-0.085	0.937	1.342	53.5	63.4	-30.4	2.6
H15	-1.359	-0.262	4.209	-1.476	-0.198	4.191	-1.2	-4.6	7.4	-0.1
H16	-1.944	-2.146	2.710	-1.756	-2.202	2.680	39.9	46.9	-30.1	2.9
H17	0.958	1.862	-0.627	0.943	1.843	-0.669	-11.1	-37.8	-7.5	0.6
H18	1.722	1.964	-3.066	1.744	1.867	-3.012	-31.4	-65.2	56.4	4.3
H19	1.426	-0.262	-4.399	1.446	-0.131	-4.440	-2.6	33.4	16.4	1.8
H20	0.331	-2.128	-3.437	0.343	-2.146	-3.524	1.2	22.4	-20.8	0.7
H21	-0.540	-2.085	-1.086	-0.457	-2.160	-1.179	-89.3	-128.2	52.3	-1.3

Sum of the work: 134.4 kcal/mol. Energy above the relaxed shape: 144.6 kcal/mol

# FC(F)(F)c1ccc([SiH2]CCCl)cc1

atom	x (Å)	y (Å)	z (Å)	x0 (Å)	y0 (Å)	z0 (Å)	Fx (kcal/mol/Å)	Fy (kcal/mol/Å)	Fz (kcal/mol/Å)	work (kcal/mol)
F1	-3.712	2.727	1.000	-3.593	2.778	1.048	30.5	31.7	-10.0	2.4
C2	-3.420	1.418	1.040	-3.394	1.456	1.098	-1.7	45.8	61.3	2.6
F3	-4.279	0.968	0.179	-4.177	0.910	0.155	-4.1	-51.4	-21.1	1.5
F4	-3.812	1.138	2.314	-3.852	1.027	2.277	-3.3	-30.7	-7.1	1.9
C5	-1.942	1.095	0.937	-1.954	1.096	0.886	19.0	5.6	-80.5	1.9
C6	-1.390	-0.133	1.355	-1.449	-0.076	1.440	-118.6	19.6	65.5	6.8
C7	-0.128	-0.458	1.211	-0.129	-0.437	1.195	52.0	47.8	-52.5	0.9
C8	0.706	0.398	0.412	0.703	0.362	0.400	39.9	-131.4	61.6	1.9
Si9	2.416	-0.269	0.014	2.449	-0.167	-0.003	38.9	65.1	30.6	3.7
C10	2.501	-1.291	-1.480	2.436	-1.170	-1.595	-132.1	150.1	-37.9	15.6
C11	1.399	-2.195	-1.530	1.336	-2.211	-1.679	-99.8	-0.4	-125.1	12.5
Cl12	1.482	-3.404	-0.456	1.472	-3.412	-0.353	2.3	-86.7	90.4	5.0
C13	0.187	1.508	0.013	0.170	1.540	-0.137	26.7	142.4	-138.6	12.4
C14	-1.124	1.888	0.051	-1.148	1.909	0.099	-69.4	-30.9	85.7	2.6
H15	-2.055	-0.708	2.047	-2.080	-0.698	2.057	16.2	4.2	-18.9	-0.3
H16	0.231	-1.287	1.670	0.253	-1.353	1.624	26.9	-57.7	24.2	1.6
H17	2.916	-1.021	1.204	3.004	-0.940	1.122	-4.1	3.3	-5.4	0.2
H18	3.327	1.028	-0.175	3.272	1.041	-0.229	-18.7	-31.1	3.8	0.2
H19	3.345	-1.629	-1.763	3.410	-1.643	-1.737	139.2	-66.8	-33.0	4.6
H20	2.228	-0.569	-2.456	2.298	-0.472	-2.428	17.9	-25.9	57.2	0.2
H21	0.282	-1.778	-1.579	0.351	-1.762	-1.576	58.6	-4.0	12.8	2.0
H22	1.431	-2.719	-2.521	1.375	-2.781	-2.602	-2.0	11.3	10.9	-0.7
H23	0.827	2.155	-0.756	0.794	2.186	-0.744	-24.7	-26.1	42.9	0.3
H24	-1.609	2.777	-0.275	-1.545	2.822	-0.320	10.3	16.3	-16.8	1.1

Sum of the work: 80.9 kcal/mol. Energy above the relaxed shape: 80.3 kcal/mol

# C=CCc1cc(CCl)n[nH]1

atom	x (Å)	y (Å)	z (Å)	x0 (Å)	y0 (Å)	z0 (Å)	Fx (kcal/mol/Å)	Fy (kcal/mol/Å)	Fz (kcal/mol/Å)	work (kcal/mol)
C1	0.397	1.857	-2.983	0.316	1.799	-3.040	-194.6	-70.4	2.6	9.8
C2	-0.512	1.523	-1.985	-0.415	1.549	-1.955	248.7	92.1	32.7	13.7
C3	0.055	1.695	-0.548	0.107	1.656	-0.551	13.0	-57.6	-11.9	1.5
C4	0.163	0.311	0.125	0.109	0.333	0.147	-54.5	67.5	52.5	2.8
C5	-0.250	-0.042	1.417	-0.228	-0.042	1.426	14.2	-9.4	2.5	0.2
C6	0.027	-1.469	1.426	0.021	-1.431	1.476	-56.8	55.7	113.0	4.1
C7	-0.205	-2.387	2.630	-0.160	-2.371	2.608	2.3	-4.9	-70.8	0.8
Cl8	-1.932	-2.700	2.984	-1.899	-2.630	2.979	5.5	2.4	-2.5	0.2
N9	0.453	-1.870	0.300	0.475	-1.888	0.313	18.9	-70.9	-16.9	0.7
N10	0.501	-0.813	-0.434	0.522	-0.799	-0.472	60.1	-13.5	-159.7	3.6
H11	-0.073	1.666	-3.942	-0.099	1.701	-4.032	14.2	7.8	-10.9	0.4
H12	1.337	2.116	-2.952	1.345	2.124	-2.959	107.3	32.8	18.0	0.5
H13	-1.414	1.256	-2.072	-1.444	1.225	-2.061	-153.5	-47.1	-27.0	2.9
H14	1.111	2.015	-0.559	1.118	2.069	-0.571	-15.1	14.0	-7.3	0.4
H15	-0.554	2.296	0.107	-0.511	2.340	0.031	-1.9	8.0	1.9	0.1
H16	-0.618	0.615	2.248	-0.610	0.590	2.209	10.2	-20.0	-26.3	0.8
H17	0.255	-3.290	2.234	0.259	-3.339	2.357	-3.0	-11.1	19.7	1.5
H18	0.242	-2.015	3.506	0.284	-1.997	3.524	12.1	7.2	22.7	0.5
H19	0.875	-0.963	-1.459	0.811	-0.890	-1.430	-27.0	17.4	67.8	2.5

Sum of the work: 46.9 kcal/mol. Energy above the relaxed shape: 44.8 kcal/mol